Bonds broken and formed (calculated, isolated molecules, 298.15 K, bond dissociation enthalpies in kJ/mol, from a machine-learned potential, ±3 kJ/mol):

C=CC(OC=CC(=C)C)c1ccc(OC)cc1 + hydrogen ([H][H]) → propene (C=CC) + C=COC(C=C)c1ccc(OC)cc1
Broken: C-C in C=CC(OC=CC(=C)C)c1ccc(OC)cc1 478.8, H-H in hydrogen ([H][H]) 435.4
Formed: C-H in propene (C=CC) 450.4, C-H in C=COC(C=C)c1ccc(OC)cc1 472.5
ΔH = 914.2 - 922.9 = -8.7 kJ/mol

C=CC(OC=CC(=O)O)P(C)C + methane (C) → CC=CC(=O)O + C=CC(O)P(C)C
Broken: C-O in C=CC(OC=CC(=O)O)P(C)C 395.2, C-H in methane (C) 438.0
Formed: C-C in CC=CC(=O)O 435.1, O-H in C=CC(O)P(C)C 400.1
ΔH = 833.2 - 835.2 = -2.0 kJ/mol